# Bond dissociation enthalpies of [N-]=[N+]=NC=CC(F)(F)F (computed, isolated molecules, 298.15 K, from a machine-learned potential, ±2 kJ/mol)

bond	radicals formed	bond dissociation enthalpy (kJ/mol)
C-N	[N]=[N+]=[N-] + [CH]=CC(F)(F)F	365.5
C-C	[CH]=CN=[N+]=[N-] + F[C](F)F	462.1
C-F	[N-]=[N+]=NC=C[C](F)F + [F] (fluorine atom)	474.6
C-H	[N-]=[N+]=N[C]=CC(F)(F)F + [H] (hydrogen atom)	458.4
C-H	[N-]=[N+]=NC=[C]C(F)(F)F + [H] (hydrogen atom)	489.0